# Reaction enthalpies from bond strengths (calculated, gas phase, 298.15 K, bond dissociation enthalpies in kcal/mol, ±0.6 kcal/mol)

CC(=O)OC1CCC(c2ccncc2)C1=O + hydrogen chloride, Cl → O=C(CCl)OC1CCC(c2ccncc2)C1=O + hydrogen, [H][H]; broken C-H in CC(=O)OC1CCC(c2ccncc2)C1=O 98.8, Cl-H in hydrogen chloride, Cl 103.0; formed C-Cl in O=C(CCl)OC1CCC(c2ccncc2)C1=O 76.2, H-H in hydrogen, [H][H] 104.1; ΔH 201.8 - 180.3 = 21.5 kcal/mol

CC(=O)OC1CCCC1=O + ammonia, N → CC(=O)OC1CCC(N)C1=O + hydrogen, [H][H]; broken C-H in CC(=O)OC1CCCC1=O 91.7, N-H in ammonia, N 107.2; formed C-N in CC(=O)OC1CCC(N)C1=O 78.5, H-H in hydrogen, [H][H] 104.1; ΔH 198.9 - 182.6 = 16.3 kcal/mol